Electron affinities of radicals, computed (gas phase, 298.15 K, machine-learned potential, ±0.4 kcal/mol):

radical,anion,electron affinity (kcal/mol)
[NH]CCO[N+](=O)[O-],[NH-]CCO[N+](=O)[O-],31.9